Isomers (computed, isolated molecules, 298.15 K):

C14H14N4O2S (±0.013 eV)

isomer: enthalpy above the lowest of these (eV)
NCC(=O)[C@@H]1C[C@@H](C#Cc2nccc3snnc23)CCO1: 0.017
NCC(=O)[C@@H]1C[C@H](C#Cc2nccc3snnc23)CCO1: 0.000

C5H9N3O (±0.018 eV)

CN(C)CC(=O)C=[N+]=[N-]: 2.495
CCCC(=O)CN=[N+]=[N-]: 2.372
CCCCC(=O)N=[N+]=[N-]: 1.777
CC(C)CC(=O)N=[N+]=[N-]: 1.708
CO/C(CN)=N/CC#N: 1.599
CN(CC#N)C(=O)CN: 0.853
CN(CN)C(=O)CC#N: 0.672
N#CCNC(=O)CCN: 0.452
N#CCC(=O)NCCN: 0.372
CC(=O)N[C@@H](C#N)CN: 0.361
N#C[C@@H](CN)CC(N)=O: 0.117
N#CC[C@@H](N)CC(N)=O: 0.000

C10H12N2O2 (±0.03 eV)

C=Cc1cc([N+](=O)[O-])ccc1N(C)C: 3.933
O=[N+]([O-])c1cccc2c1CCNCC2: 3.216
C#Cc1nc2c(n1CO)CCOCC2: 2.568
C=COc1ccc(N)c(N)c1C(C)=O: 1.010
COC(=O)[C@@H]1CCc2ncncc2C1: 0.002
NCC(=O)NCC(=O)c1ccccc1: 0.000

C14H17NO3 (±0.012 eV)

C=C[C@@H](OC/C=C/OC(C)=O)c1ccc(N)cc1: 0.059
C=C[C@@H](OC/C=C\OC(C)=O)c1ccc(N)cc1: 0.000

C7H15N3O (±0.009 eV)

NC[C@@H]1CC[C@@]2(O)NCN[C@H]12: 0.549
NC[C@@H]1CC[C@]2(O)NCN[C@@H]12: 0.414
NC[C@@H]1CC[C@@]2(O)NCN[C@@H]12: 0.028
NC[C@@H]1CC[C@]2(O)NCN[C@H]12: 0.000

C4H8FNO (±0.007 eV)

N[C@@H]1CO[C@@H](F)C1: 0.026
N[C@@H]1CO[C@H](F)C1: 0.000

C15H23N5OS (±0.014 eV)

C(=C/[C@@H]1C[C@@]23CCSC[C@H]2CCC[C@@H]3CN1)/Oc1nnn[nH]1: 0.463
C(=C/[C@@H]1C[C@]23CCSC[C@@H]2CCC[C@H]3CN1)/Oc1nnn[nH]1: 0.249
C(=C/[C@@H]1C[C@@]23CCSC[C@H]2CCC[C@H]3CN1)/Oc1nnn[nH]1: 0.122
C(=C/[C@@H]1C[C@]23CCSC[C@H]2CCC[C@@H]3CN1)/Oc1nnn[nH]1: 0.000

C11H13NO3 (±0.03 eV)

COC(=O)CNC(=O)c1cccc(C)c1: 0.057
CN(Cc1ccccc1)C(=O)CC(=O)O: 0.000